Torsional energies (calculated, isolated molecules, the rest relaxed at each angle, atoms numbered as in the SMILES, hydrogens last, ±0.004 eV)

acetylacetone (CC(=O)CC(C)=O)

C2-C4-C5-C6 angle (degrees)	torsional energy (eV)
0	0.115
60	0.040
120	0.031
180	0.046
240	0.031
300	0.040

CSc1cccc(C)c1

C1-S2-C3-C4 angle (degrees)	torsional energy (eV)
0	0.000
60	0.043
120	0.044
180	0.003
240	0.044
300	0.043

[C-]#[N+]CC(F)(F)F

N2-C3-C4-F5 angle (degrees)	torsional energy (eV)
0	0.163
60	0.000
120	0.163
180	0.000
240	0.163
300	0.000

C[Si](C)(C)C1C=CNC=C1

C1-Si2-C5-C6 angle (degrees)	torsional energy (eV)
0	0.127
60	0.000
120	0.127
180	0.000
240	0.127
300	0.000